Bond lengths and angles (computed, isolated molecules, atoms numbered as in the SMILES, hydrogens last):

O=CC[C@H](O)Cc1ccc([N+](=O)[O-])cc1

bond: length (Å)
O1=C2: 1.211
C2-C3: 1.501
C3-C4: 1.522
C4-O5: 1.416
C4-C6: 1.527
C6-C7: 1.504
C7:C8: 1.395
C8:C9: 1.389
C9:C10: 1.385
C10-N11: 1.467
N11=O12: 1.223
N11-O13: 1.222
C10:C14: 1.387
C14:C15: 1.387
C15:C7: 1.398

angle: value (degrees)
O1-C2-C3: 124.0
C2-C3-C4: 113.0
C3-C4-O5: 110.9
C3-C4-C6: 112.5
O5-C4-C6: 107.6
C4-C6-C7: 113.9
C6-C7-C8: 120.4
C6-C7-C15: 120.7
C8-C7-C15: 118.8
C7-C8-C9: 121.2
C8-C9-C10: 118.3
C9-C10-N11: 118.8
C9-C10-C14: 122.2
N11-C10-C14: 119.0

O=CC[C@H]([SiH3])CC(F)(F)F

bond: length (Å)
O1=C2: 1.209
C2-C3: 1.500
C3-C4: 1.530
C4-Si5: 1.898
C4-C6: 1.534
C6-C7: 1.507
C7-F8: 1.344
C7-F9: 1.338
C7-F10: 1.340

angle: value (degrees)
O1-C2-C3: 123.3
C2-C3-C4: 114.0
C3-C4-Si5: 112.8
C3-C4-C6: 114.4
Si5-C4-C6: 108.7
C4-C6-C7: 115.0
C6-C7-F8: 112.4
C6-C7-F9: 111.2
C6-C7-F10: 112.3
F8-C7-F9: 106.7
F8-C7-F10: 106.8
F9-C7-F10: 107.2

O=CC[C@H]([SiH3])C[C@H]1CO1

bond: length (Å)
O1=C2: 1.210
C2-C3: 1.502
C3-C4: 1.530
C4-Si5: 1.895
C4-C6: 1.540
C6-C7: 1.501
C7-C8: 1.460
C8-O9: 1.432
O9-C7: 1.439

angle: value (degrees)
O1-C2-C3: 123.0
C2-C3-C4: 114.4
C3-C4-Si5: 115.6
C3-C4-C6: 111.7
Si5-C4-C6: 111.8
C4-C6-C7: 113.9
C6-C7-C8: 121.1
C6-C7-O9: 115.3
C8-C7-O9: 59.2
C7-C8-O9: 59.7
C8-O9-C7: 61.1

O=CC[C@H]([SiH3])CCCl

bond: length (Å)
O1=C2: 1.209
C2-C3: 1.500
C3-C4: 1.528
C4-Si5: 1.893
C4-C6: 1.535
C6-C7: 1.516
C7-Cl8: 1.790

angle: value (degrees)
O1-C2-C3: 123.6
C2-C3-C4: 114.5
C3-C4-Si5: 113.1
C3-C4-C6: 113.3
Si5-C4-C6: 109.8
C4-C6-C7: 115.4
C6-C7-Cl8: 112.1

O=CC[C@H]([SiH3])CCO

bond: length (Å)
O1=C2: 1.209
C2-C3: 1.503
C3-C4: 1.530
C4-Si5: 1.876
C4-C6: 1.535
C6-C7: 1.523
C7-O8: 1.411

angle: value (degrees)
O1-C2-C3: 125.4
C2-C3-C4: 116.1
C3-C4-Si5: 110.3
C3-C4-C6: 113.1
Si5-C4-C6: 110.0
C4-C6-C7: 114.9
C6-C7-O8: 112.6

O=CC[C@H]([SiH3])CCc1ccccc1

bond: length (Å)
O1=C2: 1.207
C2-C3: 1.507
C3-C4: 1.527
C4-Si5: 1.879
C4-C6: 1.535
C6-C7: 1.530
C7-C8: 1.509
C8:C9: 1.397
C9:C10: 1.389
C10:C11: 1.392
C11:C12: 1.389
C12:C13: 1.392
C13:C8: 1.394

angle: value (degrees)
O1-C2-C3: 124.8
C2-C3-C4: 114.5
C3-C4-Si5: 109.7
C3-C4-C6: 110.5
Si5-C4-C6: 113.2
C4-C6-C7: 114.3
C6-C7-C8: 114.0
C7-C8-C9: 121.1
C7-C8-C13: 120.4
C9-C8-C13: 118.5
C8-C9-C10: 120.7
C9-C10-C11: 120.3
C10-C11-C12: 119.5
C11-C12-C13: 120.0